Tautomeric equilibria, calculated (gas phase, 298.15 K, ±2 kJ/mol):

tautomer A	tautomer B	ΔH (A to B) (kJ/mol)	ΔG (A to B) (kJ/mol)
CC(CC(C)(C)C)=[N+]([O-])O	CC(CC(C)(C)C)[N+](=O)[O-]	-42.8	-41.5
CN(CC(=N)O)C(=O)CC#N	CN(CC(N)=O)C(=O)CC#N	-49.4	-51.5
CN(CC(N)=O)C(O)=CC#N	CN(CC(N)=O)C(=O)CC#N	-59.8	-59.3
CN(C=C(N)O)C(=O)CC#N	CN(CC(N)=O)C(=O)CC#N	-88.5	-89.4
CN(CC(=N)O)C(O)=CC#N	CN(CC(N)=O)C(=O)CC#N	-108.2	-108.9
C=C(O)CC(=S)NO	CC(=O)CC(S)N=O	35.6	29.7
CC(O)=CC(S)=NO	CC(=O)CC(S)N=O	51.1	47.1
CC(=O)CC(=S)NO	CC(=O)CC(S)N=O	88.2	85.1
C=C(O)CC(S)N=O	CC(=O)CC(S)N=O	-50.7	-51.5
COC(O)=C1COC(C(C)C)C1	COC(=O)C1COC(C(C)C)C1	-114.5	-111.1
CC=C1C=C(OC)N=C(S(C)(=O)=O)N1	CCc1cc(OC)nc(S(C)(=O)=O)n1	-89.8	-87.8
CC=C1C=C(OC)NC(S(C)(=O)=O)=N1	CCc1cc(OC)nc(S(C)(=O)=O)n1	-95.8	-93.8
OC=CC#CCF	O=CCC#CCF	-5.4	-7.9
COC(O)=C1CCC(CN)C(OC)C1	COC(=O)C1CCC(CN)C(OC)C1	-113.9	-113.8
CC(=O)NC1CC(C(F)(F)F)CC=C1O	CC(=O)NC1CC(C(F)(F)F)CCC1=O	-36.9	-38.7
C=C(O)NC1CC(C(F)(F)F)CC=C1O	CC(=O)NC1CC(C(F)(F)F)CCC1=O	-147.8	-151.6
CC(O)=NC1CC(C(F)(F)F)CC=C1O	CC(=O)NC1CC(C(F)(F)F)CCC1=O	-94.0	-97.9
CC(O)=NC1=C(O)CCC(C(F)(F)F)C1	CC(=O)NC1CC(C(F)(F)F)CCC1=O	-78.7	-81.0